**Conformers (calculated, gas phase, atoms numbered as in the SMILES, hydrogens last, from a machine-learned potential, ±0.1 kcal/mol)**

**FCc1cccc(C2CCC2)c1**

conformer: shape, energy above the lowest (kcal/mol)
- 1: F1-C2-C3-C4 -180°; C6-C7-C8-C9 -127°, 0.00
- 2: F1-C2-C3-C4 0°; C6-C7-C8-C9 53°, 0.15
- 3: F1-C2-C3-C4 -180°; C6-C7-C8-C9 53°, 0.16
- 4: F1-C2-C3-C4 -179°; C6-C7-C8-C9 142°, 0.23
- 5: F1-C2-C3-C4 21°; C6-C7-C8-C9 44°, 0.26

**N#Cc1ccc([C@@H]2NC(=O)[C@H]2B(O)O)cc1**

- 1: C5-C6-C7-N8 16°; C9-C11-B12-O13 -32°; C11-B12-O13-H22 5°; C11-B12-O14-H23 180°; hydrogen bond O13-H···O10 2.22 Å, 0.00
- 2: C5-C6-C7-N8 30°; C9-C11-B12-O13 154°; C11-B12-O13-H22 3°; C11-B12-O14-H23 2°; hydrogen bond O14-H···O10 2.20 Å, 3.61
- 3: C5-C6-C7-N8 29°; C9-C11-B12-O13 75°; C11-B12-O13-H22 -176°; C11-B12-O14-H23 175°, 5.65

**CC(=O)NCC(=O)NCCN**

- 1: C1-C2-N4-C5 178°; C2-N4-C5-C6 83°; N4-C5-C6-O7 112°; C5-C6-N8-C9 175°; C6-N8-C9-C10 101°; hydrogen bond N8-H···O3 2.01 Å, 0.00
- 2: C1-C2-N4-C5 175°; C2-N4-C5-C6 76°; N4-C5-C6-O7 -171°; C5-C6-N8-C9 -166°; C6-N8-C9-C10 80°; hydrogen bond N11-H···O3 2.23 Å, 0.00
- 3: C1-C2-N4-C5 -179°; C2-N4-C5-C6 82°; N4-C5-C6-O7 112°; C5-C6-N8-C9 175°; C6-N8-C9-C10 87°; hydrogen bond N8-H···O3 2.02 Å, 0.19
- 4: C1-C2-N4-C5 -177°; C2-N4-C5-C6 -83°; N4-C5-C6-O7 -115°; C5-C6-N8-C9 -178°; C6-N8-C9-C10 -83°; hydrogen bond N8-H···O3 2.01 Å, 0.31
- 5: C1-C2-N4-C5 -180°; C2-N4-C5-C6 -82°; N4-C5-C6-O7 -115°; C5-C6-N8-C9 -179°; C6-N8-C9-C10 -84°; hydrogen bond N8-H···O3 2.01 Å, 0.69

**C=Cc1cccc(-c2ccncc2)c1**

- 1: C1-C2-C3-C4 -166°; C6-C7-C8-C9 37°, 0.00
- 2: C1-C2-C3-C4 11°; C6-C7-C8-C9 144°, 0.02

**O=C(CCCl)O/N=C/[SiH3]**

- 1: O1-C2-C3-C4 0°; C2-C3-C4-Cl5 180°; O1-C2-O6-N7 180°; C2-O6-N7-C8 -180°, 0.00
- 2: O1-C2-C3-C4 1°; C2-C3-C4-Cl5 -180°; O1-C2-O6-N7 0°; C2-O6-N7-C8 -180°, 0.26
- 3: O1-C2-C3-C4 36°; C2-C3-C4-Cl5 71°; O1-C2-O6-N7 6°; C2-O6-N7-C8 -167°, 0.60
- 4: O1-C2-C3-C4 0°; C2-C3-C4-Cl5 -180°; O1-C2-O6-N7 -180°; C2-O6-N7-C8 -180°, 0.92
- 5: O1-C2-C3-C4 0°; C2-C3-C4-Cl5 -180°; O1-C2-O6-N7 0°; C2-O6-N7-C8 -179°, 1.12

17
O=C(CCCl)O/N=C/[SiH3] conformer 1, 0.00 kcal/mol
O 1.21 1.69 1.98
C 0.66 1.02 1.16
C -0.75 1.25 0.69
C -1.34 2.44 1.40
Cl -3.02 2.72 0.84
O 1.36 -0.02 0.62
N 0.63 -0.76 -0.34
C 1.35 -1.71 -0.79
Si 0.58 -2.83 -2.08
H -1.34 0.35 0.86
H -0.75 1.40 -0.39
H -1.39 2.29 2.47
H -0.78 3.35 1.20
H 2.37 -1.83 -0.42
H 1.41 -2.78 -3.30
H -0.78 -2.37 -2.35
H 0.59 -4.21 -1.56

17
O=C(CCCl)O/N=C/[SiH3] conformer 2, 0.26 kcal/mol
O 0.09 0.49 -1.75
C -0.51 -0.06 -0.88
C -1.84 -0.75 -1.02
C -2.33 -0.67 -2.45
Cl -3.91 -1.49 -2.60
O -0.11 -0.16 0.43
N 1.15 0.47 0.66
C 1.47 0.34 1.89
Si 3.10 1.09 2.42
H -1.74 -1.78 -0.70
H -2.56 -0.28 -0.35
H -2.46 0.35 -2.78
H -1.64 -1.17 -3.13
H 0.80 -0.20 2.56
H 3.95 0.02 2.97
H 2.82 2.08 3.48
H 3.73 1.73 1.26

17
O=C(CCCl)O/N=C/[SiH3] conformer 3, 0.60 kcal/mol
O -1.72 -0.74 -0.08
C -0.93 -0.00 -0.59
C -1.26 0.98 -1.70
C -2.63 1.58 -1.51
Cl -2.63 2.71 -0.12
O 0.40 0.08 -0.30
N 0.81 -0.94 0.62
C 1.97 -0.66 1.06
Si 2.74 -1.88 2.26
H -1.24 0.41 -2.63
H -0.49 1.75 -1.76
H -2.94 2.15 -2.38
H -3.36 0.81 -1.29
H 2.47 0.26 0.73
H 1.87 -3.06 2.35
H 2.87 -1.22 3.57
H 4.08 -2.23 1.76

17
O=C(CCCl)O/N=C/[SiH3] conformer 4, 0.92 kcal/mol
O -2.76 -0.58 0.58
C -1.60 -0.40 0.34
C -0.58 -1.49 0.15
C -1.25 -2.84 0.32
Cl -0.04 -4.13 0.10
O -1.19 0.90 0.22
N 0.20 1.03 -0.07
C 0.51 2.26 -0.15
Si 2.31 2.65 -0.53
H 0.22 -1.36 0.87
H -0.13 -1.40 -0.84
H -1.67 -2.96 1.31
H -2.03 -3.00 -0.42
H -0.26 3.02 -0.01
H 2.44 4.12 -0.59
H 3.16 2.11 0.54
H 2.67 2.06 -1.82

**O=C(CCCl)O/N=C\[SiH3]**

- 1: O1-C2-C3-C4 0°; C2-C3-C4-Cl5 180°; O1-C2-O6-N7 -180°; C2-O6-N7-C8 180°, 0.00
- 2: O1-C2-C3-C4 0°; C2-C3-C4-Cl5 -180°; O1-C2-O6-N7 0°; C2-O6-N7-C8 -180°, 0.49
- 3: O1-C2-C3-C4 -11°; C2-C3-C4-Cl5 -75°; O1-C2-O6-N7 -175°; C2-O6-N7-C8 -179°, 0.80

17
O=C(CCCl)O/N=C\[SiH3] conformer 1, 0.00 kcal/mol
O 0.09 0.65 -2.12
C -0.21 0.20 -1.05
C -1.49 -0.52 -0.75
C -2.34 -0.59 -2.00
Cl -3.86 -1.45 -1.64
O 0.69 0.36 -0.03
N 0.27 -0.21 1.20
C 1.19 -0.00 2.07
Si 2.81 0.90 1.74
H -2.01 -0.02 0.05
H -1.26 -1.52 -0.38
H -2.61 0.40 -2.36
H -1.85 -1.13 -2.80
H 0.92 -0.42 3.04
H 3.55 0.90 3.01
H 3.57 0.17 0.71
H 2.53 2.28 1.31

17
O=C(CCCl)O/N=C\[SiH3] conformer 2, 0.49 kcal/mol
O 0.87 -1.38 1.57
C 0.65 -0.68 0.62
C 1.59 -0.41 -0.52
C 2.89 -1.15 -0.32
Cl 3.99 -0.81 -1.68
O -0.52 0.00 0.41
N -1.48 -0.19 1.44
C -2.53 0.47 1.14
Si -2.74 1.52 -0.42
H 1.76 0.67 -0.58
H 1.11 -0.71 -1.45
H 3.39 -0.84 0.59
H 2.74 -2.23 -0.29
H -3.30 0.37 1.89
H -4.09 2.10 -0.37
H -2.60 0.67 -1.61
H -1.73 2.60 -0.42

17
O=C(CCCl)O/N=C\[SiH3] conformer 3, 0.80 kcal/mol
O -0.71 1.97 -0.69
C -0.61 0.83 -0.37
C -1.77 -0.13 -0.21
C -3.09 0.60 -0.24
Cl -3.36 1.49 1.28
O 0.65 0.34 -0.16
N 0.70 -1.05 0.12
C 1.92 -1.38 0.33
Si 3.38 -0.18 0.28
H -1.65 -0.70 0.71
H -1.72 -0.85 -1.03
H -3.12 1.34 -1.04
H -3.91 -0.10 -0.35
H 2.03 -2.44 0.54
H 4.58 -0.98 0.60
H 3.50 0.39 -1.06
H 3.19 0.86 1.30